**Computed vibrations (isolated molecules, harmonic)**

O=C(Oc1nnn[nH]1)c1nsnc1[C@@](O)(c1nnon1)C(F)(F)F, C7H2F3N9O4S:

Harmonic vibrations (cm^-1): 25, 31, 39, 56, 63, 72, 81, 96, 106, 129, 163, 195, 207, 247, 269, 289, 331, 334, 350, 362, 364, 378, 387, 410, 483, 521, 554, 573, 623, 625, 665, 693, 701, 710, 729, 734, 739, 757, 774, 809, 842, 857, 881, 931, 953, 965, 998, 1051, 1055, 1076, 1088, 1102, 1143, 1168, 1225, 1240, 1259, 1265, 1291, 1305, 1345, 1352, 1387, 1453, 1485, 1498, 1529, 1590, 1598, 1832, 3656, 3769
Zero-point energy: 85.6 kcal/mol
Entropy at 298.15 K (vibrations below 60 cm^-1 counted as 60): 612.3 J/(mol K)
Rotational constants (GHz): 0.324, 0.204, 0.155

CCO[C@@]1(OC(F)(F)F)C[C@H](Cl)CN1, C7H11ClF3NO2:

Harmonic vibrations (cm^-1): 26, 50, 63, 97, 119, 148, 167, 196, 255, 278, 319, 331, 358, 371, 401, 456, 484, 546, 605, 636, 646, 691, 746, 772, 812, 820, 845, 851, 924, 942, 964, 1002, 1034, 1071, 1082, 1116, 1135, 1171, 1192, 1194, 1213, 1224, 1236, 1259, 1294, 1306, 1309, 1330, 1340, 1372, 1402, 1431, 1465, 1474, 1494, 1496, 1509, 1534, 3051, 3054, 3067, 3101, 3111, 3131, 3138, 3142, 3152, 3171, 3525
Zero-point energy: 120.4 kcal/mol
Entropy at 298.15 K (vibrations below 60 cm^-1 counted as 60): 488.5 J/(mol K)
Rotational constants (GHz): 0.858, 0.451, 0.338

C=Cc1ccc2ccc(Br)cc2c1Nc1cccc2ccccc12, C22H16BrN:

Harmonic vibrations (cm^-1): 17, 26, 40, 57, 96, 101, 113, 143, 164, 172, 183, 230, 247, 269, 284, 313, 354, 382, 410, 424, 430, 465, 472, 483, 505, 518, 533, 557, 575, 586, 599, 621, 634, 656, 667, 709, 729, 740, 746, 768, 785, 797, 802, 804, 826, 852, 869, 884, 896, 903, 907, 937, 968, 970, 971, 982, 982, 996, 1026, 1037, 1046, 1061, 1092, 1103, 1122, 1161, 1164, 1182, 1190, 1208, 1226, 1233, 1265, 1274, 1282, 1303, 1324, 1349, 1372, 1391, 1406, 1414, 1434, 1446, 1456, 1466, 1482, 1494, 1505, 1541, 1558, 1608, 1628, 1634, 1640, 1662, 1674, 1679, 3147, 3154, 3176, 3180, 3180, 3182, 3184, 3193, 3196, 3200, 3204, 3208, 3213, 3218, 3244, 3588
Zero-point energy: 196.9 kcal/mol
Entropy at 298.15 K (vibrations below 60 cm^-1 counted as 60): 598.3 J/(mol K)
Rotational constants (GHz): 0.220, 0.156, 0.104